Computed conformers (isolated molecules, atoms numbered as in the SMILES, hydrogens last, ±0.004 eV)

c1c[nH]c(CCc2ccc3ccncc3c2)c1

conformer	shape	relative energy (eV)
1	N3-C4-C5-C6 -83°; C4-C5-C6-C7 62°; C5-C6-C7-C8 78°	0.000
2	N3-C4-C5-C6 -89°; C4-C5-C6-C7 59°; C5-C6-C7-C8 -85°	0.001
3	N3-C4-C5-C6 -94°; C4-C5-C6-C7 60°; C5-C6-C7-C8 -81°	0.002
4	N3-C4-C5-C6 -70°; C4-C5-C6-C7 -61°; C5-C6-C7-C8 -90°	0.039

CN(N)[C@H]1CC[C@](C#N)(C(=O)O[C@H](O)NO)CN1

conformer	shape	relative energy (eV)
1	C1-N2-N3-H22 -81°; C1-N2-C4-C5 55°; C6-C7-C10-O11 -20°; C7-C10-O12-C13 179°; C10-O12-C13-O14 -67°; N2 on C4 equatorial; C8 on C7 axial; C10 on C7 equatorial; hydrogen bond N3-H···N18 2.22 Å; hydrogen bond O14-H···O11 2.13 Å	0.000
2	C1-N2-N3-H22 88°; C1-N2-C4-C5 -59°; C6-C7-C10-O11 -19°; C7-C10-O12-C13 180°; C10-O12-C13-O14 72°; N2 on C4 equatorial; C8 on C7 axial; C10 on C7 equatorial; hydrogen bond O14-H···O16 1.92 Å; hydrogen bond O16-H···O11 1.92 Å	0.019
3	C1-N2-N3-H22 35°; C1-N2-C4-C5 -54°; C6-C7-C10-O11 -105°; C7-C10-O12-C13 -177°; C10-O12-C13-O14 -90°; N2 on C4 equatorial; C8 on C7 axial; C10 on C7 equatorial	0.086
4	C1-N2-N3-H22 168°; C1-N2-C4-C5 55°; C6-C7-C10-O11 -16°; C7-C10-O12-C13 176°; C10-O12-C13-O14 71°; N2 on C4 equatorial; C8 on C7 axial; C10 on C7 equatorial; hydrogen bond N3-H···N18 2.21 Å; hydrogen bond N15-H···O11 2.16 Å	0.112
5	C1-N2-N3-H22 80°; C1-N2-C4-C5 176°; C6-C7-C10-O11 103°; C7-C10-O12-C13 178°; C10-O12-C13-O14 -62°; hydrogen bond O14-H···O11 2.09 Å; hydrogen bond O16-H···O14 2.15 Å	0.146

C#C[C@H]1CNCC[C@H]2[C@@H]1CCC[C@H]2C(=O)OC

conformer	shape	relative energy (eV)
1	C12-C13-C14-O15 5°; C13-C14-O16-C17 -179°; C7 on C8 axial; C3 on C9 equatorial; C14 on C13 equatorial	0.000
2	C12-C13-C14-O15 -178°; C13-C14-O16-C17 180°; C7 on C8 axial; C3 on C9 equatorial; C14 on C13 equatorial	0.039
3	C12-C13-C14-O15 9°; C13-C14-O16-C17 -179°; C7 on C8 axial; C3 on C9 equatorial; C14 on C13 equatorial	0.073
4	C12-C13-C14-O15 -171°; C13-C14-O16-C17 179°; C7 on C8 axial; C3 on C9 equatorial; C14 on C13 equatorial	0.114